Bonds broken and formed, calculated (isolated molecules, 298.15 K, bond dissociation enthalpies in kJ/mol, ±2 kJ/mol)

CC(C)C#CCN + O (water) → CC(C)C#CCO + N (ammonia): ΔH 17.8 kJ/mol
  broken: C-N in CC(C)C#CCN 307.2, O-H in O (water) 496.4
  formed: C-O in CC(C)C#CCO 337.2, N-H in N (ammonia) 448.6

N#Cc1cc(C(F)(F)F)[nH]n1 + OO (hydrogen peroxide) → N#CO + Oc1cc(C(F)(F)F)[nH]n1: ΔH -208.6 kJ/mol
  broken: C-C in N#Cc1cc(C(F)(F)F)[nH]n1 567.8, O-O in OO (hydrogen peroxide) 209.5
  formed: C-O in N#CO 491.9, C-O in Oc1cc(C(F)(F)F)[nH]n1 494.0